A distorted molecule, calculated positions (Å) and forces (eV/Å, ±0.009). Atoms in the order of the SMILES, hydrogens last

CC(=O)C(=O)CCC(=O)F:

Energy above the relaxed shape: 5.107 eV

atom	x (Å)	y (Å)	z (Å)	Fx (eV/Å)	Fy (eV/Å)	Fz (eV/Å)
C1	-1.077	0.039	-2.777	-0.148	-3.613	0.034
C2	-1.361	0.122	-1.275	3.472	-2.434	-1.646
O3	-2.369	0.434	-0.764	-2.388	1.013	1.072
C4	-0.105	-0.416	-0.322	-11.293	4.983	-2.526
O5	0.852	-0.773	-0.725	10.756	-4.582	-5.542
C6	-0.327	-0.145	0.970	-1.949	-0.492	8.304
C7	1.033	-0.311	1.658	-4.032	-3.810	7.174
C8	1.927	0.802	1.655	2.297	-13.510	5.766
O9	1.739	1.663	1.068	-3.294	16.125	-9.429
F10	3.091	0.573	2.170	2.472	-0.767	2.014
H11	-0.943	-1.134	-3.136	-0.048	2.729	1.379
H12	-0.148	0.510	-3.012	0.424	0.433	-0.322
H13	-1.920	0.312	-3.369	-0.440	0.876	-0.259
H14	-0.781	0.783	1.280	0.115	0.788	-0.836
H15	-1.233	-0.797	1.443	2.374	0.734	-1.096
H16	0.611	-0.243	3.074	1.175	-0.035	-3.458
H17	1.319	-1.396	1.777	0.505	1.560	-0.628